# Reaction enthalpies from bond strengths, computed (isolated molecules, 298.15 K, bond dissociation enthalpies in kcal/mol, from a machine-learned potential, ±0.5 kcal/mol)

C=CCNC=CS(C)=O + OO -> CS(=O)C=CO + C=CCNO; broken C-N in C=CCNC=CS(C)=O 103.4, O-O in OO 50.1; formed C-O in CS(=O)C=CO 114.8, N-O in C=CCNO 63.2; ΔH 153.5 - 178.0 = -24.5 kcal/mol

C=CCNC=C[SiH3] + ClCl -> C=CC(Cl)NC=C[SiH3] + Cl; broken C-H in C=CCNC=C[SiH3] 77.6, Cl-Cl in ClCl 57.8; formed C-Cl in C=CC(Cl)NC=C[SiH3] 64.5, H-Cl in Cl 103.0; ΔH 135.4 - 167.5 = -32.1 kcal/mol